Computed positions (Å), a relaxed molecule. Atoms in no particular order

atom  x (Å)  y (Å)  z (Å)
Cl1   -1.01  -1.36  -1.67
Cl2   -0.46  2.21   -0.05
H3    1.07   -1.12  0.30
H4    0.24   -0.15  1.54
C5    0.72   0.89   -0.29
S6    -2.31  -1.14  0.94
C7    0.30   -0.36  0.47
H8    0.78   0.71   -1.35
C9    -1.02  -0.92  0.02
H10   1.67   1.25   0.08

Bonds of each atom but hydrogen, with their lengths:
Cl1: C9 1.75
Cl2: C5 1.79
C5: Cl2 1.79, C7 1.52, H8 1.08, H10 1.08
S6: C9 1.60
C7: H3 1.10, H4 1.09, C5 1.52, C9 1.50
C9: Cl1 1.75, S6 1.60, C7 1.50

Double bond: S6=C9

SMILES: S=C(Cl)CCCl

Atoms in the order of the SMILES: S6, C9, Cl1, C7, C5, Cl2